**Bond dissociation enthalpy by substituent, computed (gas phase, 298.15 K, from a machine-learned potential, ±0.6 kcal/mol)**

substituent: molecule; product; bond dissociation enthalpy (kcal/mol)
isopropyl: CC(=O)c1cccc(C(=O)OCC(C)C)c1; CC(=O)c1cc[c]c(C(=O)OCC(C)C)c1 + [H]; 113.7
tert-butyl: CC(=O)c1cccc(C(=O)OCC(C)(C)C)c1; CC(=O)c1cc[c]c(C(=O)OCC(C)(C)C)c1 + [H]; 113.7
H: COC(=O)c1cccc(C(C)=O)c1; COC(=O)c1[c]ccc(C(C)=O)c1 + [H]; 113.9
hydroxymethyl: CC(=O)c1cccc(C(=O)OCCO)c1; CC(=O)c1cc[c]c(C(=O)OCCO)c1 + [H]; 113.9
fluoro: CC(=O)c1cccc(C(=O)OCF)c1; CC(=O)c1cc[c]c(C(=O)OCF)c1 + [H]; 114.0
chloro: CC(=O)c1cccc(C(=O)OCCl)c1; CC(=O)c1cc[c]c(C(=O)OCCl)c1 + [H]; 114.0
hydroxy: CC(=O)c1cccc(C(=O)OCO)c1; CC(=O)c1cc[c]c(C(=O)OCO)c1 + [H]; 114.1
trifluoromethyl: CC(=O)c1cccc(C(=O)OCC(F)(F)F)c1; CC(=O)c1cc[c]c(C(=O)OCC(F)(F)F)c1 + [H]; 114.2
acetoxy: CC(=O)OCOC(=O)c1cccc(C(C)=O)c1; CC(=O)OCOC(=O)c1[c]ccc(C(C)=O)c1 + [H]; 114.3
methylsulfonyl: CC(=O)c1cccc(C(=O)OCS(C)(=O)=O)c1; CC(=O)c1cc[c]c(C(=O)OCS(C)(=O)=O)c1 + [H]; 114.4
carbamoyl: CC(=O)c1cccc(C(=O)OCC(N)=O)c1; CC(=O)c1cc[c]c(C(=O)OCC(N)=O)c1 + [H]; 114.4
bromo: CC(=O)c1cccc(C(=O)OCBr)c1; CC(=O)c1cc[c]c(C(=O)OCBr)c1 + [H]; 115.1